Geometry and vibrations (computed, gas phase, Å, at the energy minimum)

O=C(Nc1cc2ncccc2cn1)[C@H]1CCCc2ncncc2C1, C18H17N5O

41
C18H17N5O
O 0.934 1.224 0.657
C 0.324 0.265 0.228
N -1.007 0.293 -0.096
C -1.884 1.379 -0.080
C -1.558 2.640 0.364
C -2.557 3.633 0.315
N -2.258 4.892 0.749
C -3.217 5.787 0.685
C -4.525 5.540 0.202
C -4.835 4.282 -0.234
C -3.834 3.289 -0.181
C -4.035 1.954 -0.601
N -3.109 1.029 -0.557
C 0.993 -1.072 -0.046
C 1.469 -1.054 -1.506
C 2.068 -2.358 -2.020
C 3.363 -2.793 -1.328
C 3.138 -3.422 0.014
N 3.498 -4.703 0.148
C 3.286 -5.268 1.337
N 2.757 -4.695 2.413
C 2.403 -3.417 2.260
C 2.564 -2.713 1.075
C 2.131 -1.282 0.960
H -1.433 -0.551 -0.442
H -0.575 2.871 0.738
H -2.962 6.780 1.035
H -5.249 6.341 0.187
H -5.819 4.037 -0.613
H -5.004 1.655 -0.985
H 0.257 -1.872 0.079
H 0.625 -0.783 -2.145
H 2.206 -0.252 -1.605
H 1.333 -3.164 -1.947
H 2.280 -2.228 -3.082
H 4.020 -1.924 -1.219
H 3.884 -3.527 -1.938
H 3.580 -6.304 1.434
H 1.972 -2.929 3.128
H 1.807 -0.934 1.941
H 2.970 -0.644 0.675

Frequencies (harmonic, cm-1): 15, 21, 37, 56, 83, 100, 115, 148, 168, 187, 192, 249, 261, 305, 307, 316, 344, 350, 424, 427, 434, 445, 478, 490, 520, 527, 549, 559, 604, 612, 620, 641, 721, 734, 735, 773, 785, 788, 796, 813, 819, 844, 852, 901, 906, 919, 941, 947, 949, 952, 970, 981, 990, 1001, 1009, 1022, 1044, 1068, 1093, 1119, 1128, 1137, 1160, 1174, 1195, 1198, 1201, 1214, 1248, 1262, 1268, 1276, 1290, 1298, 1315, 1334, 1347, 1352, 1376, 1380, 1388, 1390, 1410, 1415, 1436, 1463, 1476, 1485, 1492, 1492, 1497, 1501, 1510, 1554, 1604, 1618, 1627, 1639, 1667, 1755, 3018, 3024, 3025, 3033, 3048, 3070, 3082, 3095, 3116, 3154, 3156, 3163, 3182, 3190, 3213, 3259, 3618
Zero-point energy: 867.7 kJ/mol
Entropy at 298.15 K (vibrations below 60 cm^-1 counted as 60): 586.2 J/(mol K)
Rotational constants (GHz): 0.813, 0.083, 0.082

N[C@H]1COC1=O, C3H5NO2

11
C3H5NO2
N -0.847 0.817 -1.044
C 0.275 0.262 -0.336
C 0.256 0.342 1.193
O 0.451 -1.106 1.284
C 0.371 -1.250 -0.077
O 0.355 -2.256 -0.705
H -0.724 0.718 -2.041
H -1.706 0.342 -0.798
H 1.201 0.638 -0.765
H 1.072 0.871 1.674
H -0.705 0.624 1.615

Frequencies (harmonic, cm-1): 136, 226, 249, 374, 521, 704, 745, 816, 877, 957, 971, 1015, 1124, 1160, 1179, 1234, 1267, 1338, 1440, 1525, 1672, 1903, 3095, 3107, 3168, 3515, 3605
Zero-point energy: 226.8 kJ/mol
Entropy at 298.15 K (vibrations below 60 cm^-1 counted as 60): 314.5 J/(mol K)
Rotational constants (GHz): 5.475, 3.951, 2.506

c1ccc(CNc2ccsc2)cc1, C11H11NS

24
C11H11NS
C -2.100 -2.736 -0.336
C -1.545 -2.219 0.830
C -0.388 -1.449 0.776
C 0.226 -1.188 -0.446
C 1.503 -0.382 -0.527
N 1.645 0.569 0.556
C 0.887 1.740 0.497
C 1.152 2.857 1.348
C 0.267 3.876 1.160
S -0.898 3.498 -0.032
C -0.200 1.955 -0.312
C -0.338 -1.703 -1.612
C -1.492 -2.476 -1.560
H -3.001 -3.331 -0.292
H -2.017 -2.411 1.783
H 0.039 -1.032 1.677
H 2.353 -1.063 -0.472
H 1.543 0.113 -1.506
H 2.604 0.747 0.802
H 1.959 2.885 2.064
H 0.240 4.826 1.665
H -0.643 1.281 -1.025
H 0.126 -1.491 -2.567
H -1.920 -2.869 -2.471

Frequencies (harmonic, cm-1): 28, 42, 56, 167, 174, 244, 288, 346, 411, 454, 464, 492, 517, 564, 626, 634, 660, 666, 703, 709, 745, 768, 815, 855, 864, 882, 893, 920, 952, 992, 1007, 1018, 1039, 1048, 1086, 1098, 1114, 1172, 1194, 1213, 1228, 1263, 1290, 1317, 1347, 1384, 1413, 1464, 1486, 1491, 1525, 1534, 1610, 1635, 1654, 2977, 3070, 3164, 3181, 3191, 3200, 3207, 3208, 3254, 3255, 3606
Zero-point energy: 507.6 kJ/mol
Entropy at 298.15 K (vibrations below 60 cm^-1 counted as 60): 439.1 J/(mol K)
Rotational constants (GHz): 1.462, 0.400, 0.367

O=C(OCB(O)O)OCc1ccc([N+](=O)[O-])cc1, C9H10BNO7

28
C9H10BNO7
O 1.441 -0.208 -0.894
C 1.380 0.925 -0.464
O 1.463 2.035 -1.164
C 1.523 1.889 -2.612
B 2.908 1.326 -3.166
O 3.481 0.184 -2.723
O 3.496 2.044 -4.159
O 1.226 1.243 0.820
C 1.073 0.117 1.705
C -0.329 -0.416 1.667
C -0.594 -1.688 1.168
C -1.894 -2.178 1.138
C -2.914 -1.365 1.604
N -4.293 -1.871 1.572
O -4.472 -3.001 1.144
O -5.176 -1.129 1.977
C -2.685 -0.089 2.097
C -1.380 0.379 2.129
H 1.342 2.895 -2.975
H 0.690 1.256 -2.925
H 2.910 -0.261 -2.083
H 4.293 1.615 -4.482
H 1.311 0.523 2.684
H 1.793 -0.653 1.440
H 0.218 -2.291 0.788
H -2.124 -3.160 0.758
H -3.513 0.506 2.447
H -1.174 1.370 2.510

Frequencies (harmonic, cm-1): 10, 22, 35, 52, 53, 75, 96, 141, 193, 208, 233, 251, 293, 297, 350, 390, 411, 417, 440, 476, 528, 547, 619, 640, 648, 664, 703, 710, 762, 767, 793, 814, 825, 852, 869, 879, 885, 946, 983, 992, 997, 1025, 1037, 1040, 1108, 1123, 1133, 1155, 1197, 1243, 1286, 1291, 1299, 1337, 1350, 1367, 1388, 1421, 1428, 1452, 1468, 1481, 1500, 1536, 1588, 1654, 1658, 1758, 3058, 3092, 3151, 3152, 3191, 3202, 3236, 3237, 3725, 3848
Zero-point energy: 538.8 kJ/mol
Entropy at 298.15 K (vibrations below 60 cm^-1 counted as 60): 550.4 J/(mol K)
Rotational constants (GHz): 0.996, 0.154, 0.149

O=C(c1nnn[nH]1)[C@H]1CCC[C@@H]2CNCC[C@H]21, C11H17N5O

34
C11H17N5O
O 0.121 -0.849 -2.278
C -0.430 0.124 -1.802
C -0.326 1.401 -2.557
N -0.853 2.576 -2.286
N -0.455 3.399 -3.290
N 0.283 2.762 -4.143
N 0.372 1.508 -3.695
C -1.204 0.149 -0.510
C -2.138 -1.061 -0.377
C -1.414 -2.366 -0.059
C -0.514 -2.209 1.160
C 0.482 -1.072 0.971
C 1.377 -0.908 2.191
N 2.315 0.188 1.987
C 1.618 1.459 1.837
C 0.744 1.402 0.595
C -0.247 0.245 0.699
H 0.895 0.800 -4.182
H -1.799 1.064 -0.528
H -2.834 -0.834 0.436
H -2.738 -1.167 -1.283
H -0.813 -2.669 -0.916
H -2.152 -3.150 0.114
H -1.126 -2.001 2.044
H 0.020 -3.141 1.357
H 1.125 -1.298 0.114
H 1.941 -1.826 2.361
H 0.733 -0.744 3.072
H 2.960 0.238 2.763
H 0.984 1.688 2.708
H 2.356 2.255 1.744
H 1.397 1.256 -0.270
H 0.215 2.346 0.455
H -0.894 0.437 1.566

Frequencies (harmonic, cm-1): 28, 59, 72, 111, 141, 148, 191, 210, 242, 299, 305, 308, 354, 370, 409, 426, 473, 506, 515, 549, 590, 641, 691, 743, 760, 795, 803, 842, 854, 871, 890, 912, 919, 959, 983, 999, 1013, 1038, 1047, 1068, 1069, 1093, 1095, 1104, 1123, 1133, 1149, 1160, 1184, 1191, 1204, 1218, 1243, 1267, 1282, 1289, 1300, 1328, 1332, 1343, 1350, 1359, 1375, 1387, 1392, 1398, 1409, 1431, 1436, 1463, 1482, 1486, 1488, 1493, 1502, 1505, 1512, 1560, 1740, 2917, 2932, 2982, 3004, 3024, 3027, 3033, 3049, 3065, 3067, 3074, 3075, 3083, 3087, 3106, 3539, 3653
Zero-point energy: 764.0 kJ/mol
Entropy at 298.15 K (vibrations below 60 cm^-1 counted as 60): 495.1 J/(mol K)
Rotational constants (GHz): 0.778, 0.344, 0.275